## Calculated proton affinities (gas phase, 298.15 K, ±2 kJ/mol)

### CCOc1ncnc(C(F)F)n1

| ion formed | atom | proton affinity (kJ/mol) |
| --- | --- | --- |
| CCOc1nc[nH+]c(C(F)F)n1 | N | 877.8 |
| CCOc1ncnc(C(F)F)[nH+]1 | N | 872.8 |
| CCOc1nc(C(F)F)nc[nH+]1 | N | 865.8 |
| CC[OH+]c1ncnc(C(F)F)n1 | O | 738.1 |

### CCOc1ncnc(CNc2csnn2)n1

| ion formed | atom | proton affinity (kJ/mol) |
| --- | --- | --- |
| CCOc1nc[nH+]c(CNc2csnn2)n1 | N | 953.3 |
| CCOc1ncnc(CNc2csnn2)[nH+]1 | N | 948.2 |
| CCOc1ncnc(CNc2csn[nH+]2)n1 | N | 944.3 |
| CCOc1nc(CNc2csnn2)nc[nH+]1 | N | 917.1 |
| CCOc1ncnc(C[NH2+]c2csnn2)n1 | N | 897.2 |
| CCOc1ncnc(CNc2cs[nH+]n2)n1 | N | 894.6 |
| CC[OH+]c1ncnc(CNc2csnn2)n1 | O | 783.6 |

### CCOc1ncnc2c1CC(F)(C(=O)Nc1nsc(N)c1Cl)CO2

| ion formed | atom | proton affinity (kJ/mol) |
| --- | --- | --- |
| CCOc1nc[nH+]c2c1CC(F)(C(=O)Nc1nsc(N)c1Cl)CO2 | N | 953.9 |
| CCOc1ncnc2c1CC(F)(C(=O)Nc1[nH+]sc(N)c1Cl)CO2 | N | 940.9 |
| CCOc1[nH+]cnc2c1CC(F)(C(=O)Nc1nsc(N)c1Cl)CO2 | N | 924.9 |
| CCOc1ncnc2c1CC(F)(C(=O)Nc1nsc([NH3+])c1Cl)CO2 | N | 814.2 |
| CCOc1ncnc2c1CC(F)(C(=O)Nc1nsc(N)c1Cl)C[OH+]2 | O | 781.4 |
| CC[OH+]c1ncnc2c1CC(F)(C(=O)Nc1nsc(N)c1Cl)CO2 | O | 769.6 |

### CCOc1ncnn1C(F)(F)F

| ion formed | atom | proton affinity (kJ/mol) |
| --- | --- | --- |
| CCOc1[nH+]cnn1C(F)(F)F | N | 872.5 |
| CCOc1nc[nH+]n1C(F)(F)F | N | 853.8 |
| CC[OH+]c1ncnn1C(F)(F)F | O | 695.8 |

### CCOc1ncno1

| ion formed | atom | proton affinity (kJ/mol) |
| --- | --- | --- |
| CCOc1[nH+]cno1 | N | 866.0 |
| CCOc1nc[nH+]o1 | N | 840.8 |
| CC[OH+]c1ncno1 | O | 684.3 |

### CCOc1ncon1

| ion formed | atom | proton affinity (kJ/mol) |
| --- | --- | --- |
| CCOc1nco[nH+]1 | N | 846.5 |
| CCOc1noc[nH+]1 | N | 845.7 |
| CC[OH+]c1ncon1 | O | 720.9 |